Tautomers (computed, isolated molecules, 298.15 K, ±0.5 kcal/mol)

tautomer A,tautomer B,ΔH (A to B) (kcal/mol),ΔG (A to B) (kcal/mol)
CSN1CCCCC1=O,CSN1CCCC=C1O,18.8,19.0
N#CC1CCN(Br)C(=O)C1,N#CC1C=C(O)N(Br)CC1,18.9,19.2
N#CC1CCN(C(=O)O)C(=O)C1,N#CC1C=C(O)N(C(=O)O)CC1,16.9,16.9
N#CC1CCN(C(F)(F)F)C(=O)C1,N#CC1C=C(O)N(C(F)(F)F)CC1,18.2,18.3
N#CC1CCN(C(N)=O)C(=O)C1,N#CC1C=C(O)N(C(N)=O)CC1,19.1,19.6
N#CC1CCN(C(N)=O)C(=O)C1,N#CC1CCN(C(=N)O)C(=O)C1,15.4,15.9
N#CC1CCN(C(N)=O)C(=O)C1,N#CC1C=C(O)N(C(=N)O)CC1,35.9,36.1
N#CC1CCN(C2CC2)C(=O)C1,N#CC1C=C(O)N(C2CC2)CC1,20.6,20.8